Enthalpies of isomers (computed, isolated molecules, 298.15 K)

**C5H4N2O (±0.4 kcal/mol)**

isomer: ΔH relative to the lowest isomer listed (kcal/mol)
- N#C/N=C/C=C/C=O: 26.6
- O=Cc1ncccn1: 0.0

**C7H9NO2 (±0.5 kcal/mol)**

- C=C[C@@H](C#N)O/C=C\OC: 75.6
- CC(=O)NC=C=C[C@@H]1CO1: 69.6
- C#CC/N=C/COC(C)=O: 64.8
- C#CCC[C@@H](O)[C@H](O)C#N: 63.5
- C=C[C@@H]1C(=O)NC(=O)[C@H]1C: 1.3
- C=C(C)[C@@H]1CC(=O)NC1=O: 0.0

**C4H8N2O2S (±0.19 kcal/mol)**

- CS/C=N\OC(=O)CN: 0.5
- CS/C=N/OC(=O)CN: 0.0

**C16H17ClFNO (±0.3 kcal/mol)**

- N#Cc1ccccc1C[C@@]12CCC[C@H]1[C@@](O)(Cl)C[C@@H]2F: 13.6
- N#Cc1ccccc1C[C@@]12CCC[C@@H]1[C@](O)(Cl)C[C@H]2F: 1.7
- N#Cc1ccccc1C[C@@]12CCC[C@@H]1[C@@](O)(Cl)C[C@@H]2F: 1.3
- N#Cc1ccccc1C[C@@]12CCC[C@@H]1[C@](O)(Cl)C[C@@H]2F: 0.0

**C8H9N3O5S (±0.7 kcal/mol)**

- C#COc1n[nH]nc1S(=O)(=O)CO[C@@H](C)C=O: 137.9
- NC(=O)CNS(=O)(=O)c1cccc([N+](=O)[O-])c1: 68.1
- NC(=O)c1cccc(S(=O)(=O)NC[N+](=O)[O-])c1: 65.2
- CS(=O)(=O)NC(=O)Nc1ccc([N+](=O)[O-])cc1: 59.3
- COC(=O)c1cncc2c1N[C@@H](S(N)(=O)=O)O2: 21.8
- COC(=O)c1cnc(C(N)=O)cc1S(N)(=O)=O: 0.0

**C7H10O (±0.18 kcal/mol)**

- C=C/C=C(/C)C(C)=O: 3.2
- C=C/C=C(\C)C(C)=O: 0.0

**C11H12BClO3 (±0.7 kcal/mol)**

- C=CO[C@@H](/C=C\B(O)O)c1ccc(Cl)cc1: 1.6
- C=CO[C@@H](/C=C/c1ccc(Cl)cc1)B(O)O: 0.0

**C9H17NO3 (±0.6 kcal/mol)**

- CC(=O)OCC(=O)N(C)CC(C)C: 21.2
- COC(=O)CNC(=O)CC(C)(C)C: 13.6
- CC(=O)OCC(=O)NCC(C)(C)C: 11.0
- CC(=O)OCNC(=O)CC(C)(C)C: 7.8
- CC(C)(C)CC(=O)NCCC(=O)O: 0.6
- CC(C)(C)CNC(=O)CCC(=O)O: 0.0